A relaxed molecule, calculated positions (Å). Atoms in the order of the SMILES, hydrogens last

atom  x (Å)   y (Å)   z (Å)
C1    4.050   -1.334  0.506
C2    2.788   -0.639  0.269
C3    1.758   -0.034  0.066
C4    0.525   0.641   -0.143
C5    -0.632  0.183   0.379
N6    -0.682  -0.913  1.224
C7    -1.942  0.841   0.163
C8    -2.862  0.307   -0.911
C9    -2.216  1.656   -1.060
H10   4.858   -0.618  0.647
H11   4.309   -1.977  -0.333
H12   3.989   -1.952  1.401
H13   0.524   1.559   -0.711
H14   -1.527  -1.455  1.161
H15   0.156   -1.474  1.232
H16   -2.430  1.159   1.075
H17   -2.477  -0.490  -1.531
H18   -3.918  0.262   -0.698
H19   -2.836  2.532   -0.946
H20   -1.429  1.744   -1.792

Bonds of each atom but hydrogen, with their lengths:
C1: C2 1.460, H10 1.089, H11 1.088, H12 1.089
C2: C1 1.460, C3 1.212
C3: C2 1.212, C4 1.421
C4: C3 1.421, C5 1.349, H13 1.080
C5: C4 1.349, N6 1.385, C7 1.482
N6: C5 1.385, H14 1.006, H15 1.008
C7: C5 1.482, C8 1.512, C9 1.495, H16 1.082
C8: C7 1.512, C9 1.503, H17 1.081, H18 1.078
C9: C7 1.495, C8 1.503, H19 1.079, H20 1.078

Double bond: C4=C5
Triple bond: C2#C3

SMILES: CC#C/C=C(\N)C1CC1